Calculated enthalpies of isomers (gas phase, 298.15 K)

C13H17NO2 (±0.011 eV)

isomer	relative enthalpy (eV)
CC(=O)N[C@@H]1CCC[C@H](c2ccccc2)O1	0.000
CC(=O)N[C@@H]1CCC[C@@H](c2ccccc2)O1	0.053

C12H16BrN5O2S (±0.013 eV)

isomer	relative enthalpy (eV)
NCN[C@@H](C=O)[C@]1(NC(=O)c2cnc(Br)cn2)CCCS1	0.000
NCN[C@@H](C=O)[C@@]1(NC(=O)c2cnc(Br)cn2)CCCS1	0.003

C14H13NOS (±0.012 eV)

isomer	relative enthalpy (eV)
Nc1ccc(/C=C/[C@@H](C=O)c2cccs2)cc1	0.000
Nc1ccc(/C=C\[C@@H](C=O)c2cccs2)cc1	0.043

C3H7BO2Si (±0.014 eV)

isomer	relative enthalpy (eV)
OB(O)C#CC[SiH3]	0.000
OB(O)C1=C[C@@H]1[SiH3]	1.140

C9H10BN5O3 (±0.03 eV)

isomer	relative enthalpy (eV)
NC(=O)c1cccc2ncnc(NNB(O)O)c12	0.000
NNc1ccnc(Oc2ccnc(B(O)O)n2)c1	1.896

C7H12O2 (±0.008 eV)

isomer	relative enthalpy (eV)
OC/C=C/[C@@H](O)C1CC1	0.000
OC/C=C\[C@@H](O)C1CC1	0.077

C18H30FNO3S (±0.015 eV)

isomer	relative enthalpy (eV)
CC(=O)NC[C@@H](C1CC1)[C@@H]1CSCO[C@H]1CO[C@H]1CC[C@H](F)CC1	0.000
CC(=O)NC[C@@H](C1CC1)[C@H]1CSCO[C@@H]1CO[C@H]1CC[C@H](F)CC1	0.006
CC(=O)NC[C@@H](C1CC1)[C@@H]1CSCO[C@H]1CO[C@H]1CC[C@@H](F)CC1	0.030
CC(=O)NC[C@@H](C1CC1)[C@@H]1CSCO[C@@H]1CO[C@H]1CC[C@@H](F)CC1	0.218

C8H8S (±0.008 eV)

isomer	relative enthalpy (eV)
S/C=C/c1ccccc1	0.000
S/C=C\c1ccccc1	0.029